Distorted molecules, computed positions (pm) and forces (nN, ±0.014). Atoms in the order of the SMILES, hydrogens last

O=C(O)CCO[SiH2]C(F)F

Energy above the relaxed shape: 406 zJ

atom x y z Fx Fy Fz
O1 -105.4 141.7 -74.9 13.174 -0.418 -7.252
C2 33.2 134.6 -147.3 -10.107 1.032 3.988
O3 52.7 182.0 -271.7 -1.340 -0.797 2.767
C4 159.7 77.8 -89.2 -1.160 0.113 0.512
C5 132.5 -3.9 34.8 -0.092 -0.247 0.238
O6 57.4 -118.5 -2.9 0.301 0.125 -0.072
Si7 -63.4 -182.8 85.9 -0.277 0.139 0.077
C8 -192.9 -51.3 134.4 -0.056 0.043 -0.145
F9 -139.3 35.5 226.5 0.038 -0.015 0.074
F10 -297.0 -115.8 197.0 -0.066 -0.113 0.135
H11 -31.8 218.4 -300.8 -0.324 0.127 -0.092
H12 209.1 17.3 -165.1 -0.132 -0.019 -0.169
H13 226.1 161.3 -66.3 -0.073 0.118 -0.001
H14 226.8 -36.2 79.3 -0.007 0.013 -0.047
H15 78.1 56.2 107.8 -0.003 0.036 -0.057
H16 -15.5 -239.3 213.4 0.040 -0.024 0.001
H17 -127.8 -284.3 1.7 0.035 -0.026 -0.015
H18 -234.4 9.1 54.0 0.050 -0.086 0.057

C[C@@H](CP(C)C)OC(=O)CCF

Energy above the relaxed shape: 765 zJ

atom x y z Fx Fy Fz
C1 151.6 -48.1 -194.5 -4.304 0.703 -7.929
C2 49.1 -53.8 -93.2 -3.333 1.385 1.304
C3 90.3 -3.8 38.8 0.292 10.549 -2.886
P4 210.1 -80.0 131.2 4.093 -8.362 0.884
C5 99.5 -215.6 199.1 -6.351 2.425 -6.022
C6 222.7 1.3 284.8 7.854 6.608 -0.371
O7 -75.4 18.4 -136.8 13.983 4.252 -6.132
C8 -180.6 1.3 -81.5 -11.382 -3.456 2.229
O9 -203.9 -89.9 -5.5 -0.620 -0.068 1.988
C10 -290.2 85.5 -148.3 1.753 7.299 20.337
C11 -252.9 240.0 -139.7 -4.847 -4.282 2.874
F12 -228.1 272.7 -4.9 0.255 0.000 -2.272
H13 175.9 51.8 -221.0 0.481 1.790 0.208
H14 236.6 -95.5 -167.6 4.190 -2.697 1.611
H15 115.2 -90.3 -299.6 1.012 0.733 3.713
H16 6.6 -143.6 -77.1 -1.302 -5.893 0.218
H17 12.2 24.3 104.6 -2.251 0.162 0.430
H18 136.8 104.8 2.5 -1.280 -3.337 2.178
H19 -3.1 -181.6 243.1 2.943 -0.190 -1.039
H20 139.5 -281.6 260.5 3.854 -3.820 5.420
H21 67.5 -290.0 119.0 0.400 1.925 0.496
H22 295.7 -42.5 361.7 -2.702 0.438 -1.837
H23 129.7 36.8 310.9 -3.221 0.830 2.623
H24 285.4 108.7 254.0 -2.577 -4.181 1.467
H25 -382.2 76.6 -89.3 0.336 -0.704 -0.538
H26 -301.9 67.2 -235.4 -2.231 -4.449 -17.556
H27 -175.0 245.5 -204.1 4.901 1.849 -1.931
H28 -337.5 296.3 -178.3 0.052 0.491 0.531